Reaction enthalpies from bond strengths (calculated, gas phase, 298.15 K, bond dissociation enthalpies in kJ/mol, ±1.9 kJ/mol):

CC(=O)S(C)=O + ClCl (chlorine) -> Cl (hydrogen chloride) + CS(=O)C(=O)CCl: ΔH -95.9 kJ/mol
  broken: H-C in CC(=O)S(C)=O 400.3, Cl-Cl in ClCl (chlorine) 242.0
  formed: H-Cl in Cl (hydrogen chloride) 431.1, C-Cl in CS(=O)C(=O)CCl 307.1